# Reaction enthalpies from bond strengths, calculated (isolated molecules, 298.15 K, bond dissociation enthalpies in kcal/mol, ±0.5 kcal/mol)

C=COC(C=C)C(C)C + [H][H] → C=CCOC=C + CCC; broken C-C in C=COC(C=C)C(C)C 72.0, H-H in [H][H] 104.1; formed C-H in C=CCOC=C 82.9, C-H in CCC 98.4; ΔH 176.1 - 181.3 = -5.2 kcal/mol